Vibrations, calculated (gas phase, harmonic):

O=C(N[C@@H]1CS[C@H]2CCCC[C@H]2C1)n1cnnc1, C12H18N4OS

Harmonic vibrations (cm^-1): 21, 30, 46, 54, 111, 139, 155, 167, 174, 227, 254, 286, 318, 336, 348, 364, 378, 432, 447, 471, 492, 540, 560, 625, 676, 677, 712, 767, 786, 800, 807, 828, 849, 858, 870, 878, 879, 926, 944, 947, 983, 991, 1018, 1055, 1061, 1067, 1080, 1092, 1109, 1118, 1141, 1156, 1172, 1178, 1226, 1235, 1240, 1260, 1267, 1276, 1302, 1308, 1325, 1334, 1340, 1346, 1366, 1377, 1381, 1388, 1392, 1394, 1411, 1415, 1466, 1486, 1489, 1493, 1494, 1506, 1511, 1539, 1554, 1792, 2987, 2999, 3016, 3017, 3024, 3029, 3034, 3039, 3066, 3077, 3080, 3083, 3090, 3099, 3115, 3271, 3296, 3646
Zero-point energy: 797.2 kJ/mol
Entropy at 298.15 K (vibrations below 60 cm^-1 counted as 60): 535.7 J/(mol K)
Rotational constants (GHz): 1.204, 0.155, 0.150

C=C(C)[C@@H]1CC[C@@H](c2ccco2)C1, C12H16O

Harmonic vibrations (cm^-1): 25, 45, 56, 109, 163, 179, 203, 209, 290, 344, 390, 392, 476, 518, 553, 609, 630, 681, 711, 727, 744, 813, 837, 873, 877, 895, 904, 911, 928, 945, 953, 978, 1010, 1021, 1025, 1028, 1070, 1095, 1108, 1129, 1141, 1184, 1196, 1233, 1249, 1272, 1280, 1285, 1304, 1325, 1327, 1339, 1366, 1406, 1419, 1422, 1450, 1488, 1493, 1497, 1502, 1513, 1555, 1644, 1700, 2996, 3029, 3034, 3042, 3058, 3077, 3089, 3100, 3111, 3115, 3126, 3148, 3236, 3256, 3267, 3291
Zero-point energy: 664.0 kJ/mol
Entropy at 298.15 K (vibrations below 60 cm^-1 counted as 60): 458.8 J/(mol K)
Rotational constants (GHz): 1.824, 0.436, 0.391

C=C(C)[C@@H]1CC[C@H](c2ccco2)C1, C12H16O

Harmonic vibrations (cm^-1): 16, 47, 60, 87, 151, 178, 200, 208, 287, 325, 376, 412, 482, 514, 554, 609, 610, 692, 705, 728, 744, 813, 831, 873, 874, 891, 901, 914, 927, 947, 965, 985, 1007, 1018, 1027, 1049, 1063, 1090, 1099, 1114, 1175, 1187, 1216, 1233, 1242, 1265, 1278, 1287, 1307, 1323, 1332, 1340, 1368, 1403, 1418, 1422, 1451, 1488, 1492, 1497, 1503, 1514, 1555, 1644, 1700, 2979, 3029, 3040, 3047, 3057, 3068, 3089, 3102, 3108, 3118, 3125, 3149, 3237, 3256, 3267, 3292
Zero-point energy: 663.8 kJ/mol
Entropy at 298.15 K (vibrations below 60 cm^-1 counted as 60): 461.9 J/(mol K)
Rotational constants (GHz): 2.094, 0.392, 0.370

CC(=O)O[C@@](N)(O)Cc1ccc([N+](=O)[O-])cc1, C10H12N2O5

Harmonic vibrations (cm^-1): 28, 38, 46, 55, 65, 107, 117, 141, 176, 225, 284, 296, 314, 327, 354, 395, 416, 420, 481, 495, 519, 529, 550, 578, 629, 641, 668, 675, 713, 766, 784, 831, 844, 856, 866, 882, 901, 952, 986, 990, 1000, 1036, 1037, 1073, 1075, 1122, 1134, 1184, 1199, 1231, 1234, 1284, 1319, 1336, 1349, 1381, 1387, 1414, 1448, 1478, 1485, 1487, 1490, 1536, 1586, 1651, 1654, 1663, 1760, 3065, 3082, 3140, 3140, 3182, 3192, 3200, 3234, 3235, 3521, 3612, 3748
Zero-point energy: 588.1 kJ/mol
Entropy at 298.15 K (vibrations below 60 cm^-1 counted as 60): 538.8 J/(mol K)
Rotational constants (GHz): 1.009, 0.223, 0.201